Calculated bonds broken and formed (isolated molecules, 298.15 K, bond dissociation enthalpies in kcal/mol, ±0.5 kcal/mol):

O=S(=O)(CF)NCS + F (hydrogen fluoride) → FCS + NS(=O)(=O)CF; broken C-N in O=S(=O)(CF)NCS 85.7, F-H in F (hydrogen fluoride) 136.3; formed C-F in FCS 105.6, N-H in NS(=O)(=O)CF 108.9; ΔH 222.0 - 214.5 = 7.5 kcal/mol

C#CC(C)COC(C)=O + O (water) → CC(=O)O (acetic acid) + C#CC(C)CO; broken C-O in C#CC(C)COC(C)=O 99.2, O-H in O (water) 118.6; formed C-O in CC(=O)O (acetic acid) 109.3, O-H in C#CC(C)CO 105.7; ΔH 217.8 - 215.0 = 2.8 kcal/mol

FC(F)C=CCCl + CCl (chloromethane) → C (methane) + FC(F)C=CC(Cl)Cl; broken H-C in FC(F)C=CCCl 84.0, C-Cl in CCl (chloromethane) 83.6; formed H-C in C (methane) 104.7, C-Cl in FC(F)C=CC(Cl)Cl 64.7; ΔH 167.6 - 169.4 = -1.8 kcal/mol